Computed vibrations of CC(C)N(C(=O)c1ccccc1)[C@]1([N+](=O)[O-])CCSCCN1, C15H21N3O3S (gas phase, harmonic):

Harmonic vibrations (cm^-1): 27, 45, 55, 61, 86, 97, 108, 122, 127, 171, 186, 201, 207, 216, 232, 245, 251, 273, 297, 304, 334, 355, 377, 388, 411, 429, 448, 466, 479, 502, 527, 574, 622, 625, 658, 669, 703, 712, 717, 729, 741, 754, 801, 843, 854, 856, 868, 902, 933, 938, 946, 961, 964, 980, 996, 1009, 1012, 1017, 1047, 1054, 1076, 1098, 1111, 1119, 1168, 1171, 1174, 1197, 1198, 1205, 1218, 1234, 1262, 1267, 1297, 1319, 1328, 1336, 1343, 1353, 1356, 1373, 1383, 1397, 1400, 1416, 1457, 1464, 1471, 1476, 1481, 1490, 1498, 1503, 1505, 1510, 1526, 1531, 1613, 1628, 1649, 1705, 3027, 3034, 3048, 3053, 3064, 3080, 3086, 3089, 3098, 3116, 3123, 3131, 3135, 3146, 3164, 3183, 3190, 3198, 3206, 3211, 3554
Zero-point energy: 931.6 kJ/mol
Entropy at 298.15 K (vibrations below 60 cm^-1 counted as 60): 624.6 J/(mol K)
Rotational constants (GHz): 0.319, 0.248, 0.197